# Enthalpies of homolysis, computed (gas phase, 298.15 K, ±2 kJ/mol)

## CC(=Cc1cccs1)c1ccc([N+](=O)[O-])cc1

bond: radicals formed | enthalpy of homolysis (kJ/mol)
C-N: CC(=Cc1cccs1)c1cc[c]cc1 + O=[N+][O-] | 310.3
C-H: [CH2]C(=Cc1cccs1)c1ccc([N+](=O)[O-])cc1 + [H] | 346.8
C-C: [CH3] + O=[N+]([O-])c1ccc([C]=Cc2cccs2)cc1 | 387.3
C-H: CC(=[C]c1cccs1)c1ccc([N+](=O)[O-])cc1 + [H] | 421.0
C-H: CC(=Cc1cccs1)c1[c]cc([N+](=O)[O-])cc1 + [H] | 471.2
C-C: C[C]=Cc1cccs1 + O=[N+]([O-])c1cc[c]cc1 | 474.6
C-H: CC(=Cc1[c]ccs1)c1ccc([N+](=O)[O-])cc1 + [H] | 479.4
C-H: CC(=Cc1cccs1)c1c[c]c([N+](=O)[O-])cc1 + [H] | 482.5
C-H: CC(=Cc1c[c]cs1)c1ccc([N+](=O)[O-])cc1 + [H] | 484.4
C-H: CC(=Cc1cc[c]s1)c1ccc([N+](=O)[O-])cc1 + [H] | 492.4
C-C: [CH]=C(C)c1ccc([N+](=O)[O-])cc1 + [c]1cccs1 | 510.8

## CC(=Cc1ccncc1)C(F)F

C-H: [CH2]C(=Cc1ccncc1)C(F)F + [H] | 362.7
C-H: CC(=Cc1ccncc1)[C](F)F + [H] | 367.8
C-C: C[C]=Cc1ccncc1 + F[CH]F | 419.3
C-C: [CH3] + FC(F)[C]=Cc1ccncc1 | 427.7
C-H: CC(=[C]c1ccncc1)C(F)F + [H] | 431.9
C-F: CC([CH]F)=Cc1ccncc1 + [F] | 434.9
C-H: CC(=Cc1c[c]ncc1)C(F)F + [H] | 450.1
C-H: CC(=Cc1[c]cncc1)C(F)F + [H] | 475.0
C-C: [CH]=C(C)C(F)F + [c]1ccncc1 | 480.1

## CC(=Cc1ccncc1)C(N)=O

C-H: [CH2]C(=Cc1ccncc1)C(N)=O + [H] | 359.3
C-C: C[C]=Cc1ccncc1 + N[C]=O | 393.0
C-N: CC([C]=O)=Cc1ccncc1 + [NH2] | 404.7
C-C: [CH3] + NC(=O)[C]=Cc1ccncc1 | 413.3
C-H: CC(=[C]c1ccncc1)C(N)=O + [H] | 423.0
C-H: CC(=Cc1c[c]ncc1)C(N)=O + [H] | 449.8
N-H: CC(=Cc1ccncc1)C([NH])=O + [H] | 460.2
C-C: [CH]=C(C)C(N)=O + [c]1ccncc1 | 474.0
C-H: CC(=Cc1[c]cncc1)C(N)=O + [H] | 474.6

## CC(=Cc1ccncc1)C1CO1

C-H: [CH2]C(=Cc1ccncc1)C1CO1 + [H] | 355.4
C-H: CC(=Cc1ccncc1)[C]1CO1 + [H] | 378.7
C-C: [CH3] + [C](=Cc1ccncc1)C1CO1 | 414.9
C-C: C[C]=Cc1ccncc1 + [CH]1CO1 | 433.0
C-H: CC(=Cc1ccncc1)C1[CH]O1 + [H] | 433.9
C-H: CC(=[C]c1ccncc1)C1CO1 + [H] | 434.1
C-H: CC(=Cc1c[c]ncc1)C1CO1 + [H] | 449.4
C-H: CC(=Cc1[c]cncc1)C1CO1 + [H] | 470.4
C-C: [CH]=C(C)C1CO1 + [c]1ccncc1 | 483.6

## CC(=O)C(C)=CBr

C-Br: [CH]=C(C)C(C)=O + [Br] | 335.5
C-C: [CH3] + CC([C]=O)=CBr | 353.1
C-H: [CH2]C(=CBr)C(C)=O + [H] | 369.4
C-C: C[C]=O + C[C]=CBr | 381.4
C-H: [CH2]C(=O)C(C)=CBr + [H] | 406.1
C-C: CC(=O)[C]=CBr + [CH3] | 424.6
C-H: CC(=O)C(C)=[C]Br + [H] | 449.6

## CC(=O)C(C)=CC1CCC1

C-H: CC(=O)C(C)=C[C]1CCC1 + [H] | 340.1
C-C: [CH3] + CC([C]=O)=CC1CCC1 | 349.3
C-H: [CH2]C(=CC1CCC1)C(C)=O + [H] | 372.2
C-C: C[C]=O + C[C]=CC1CCC1 | 392.3
C-H: [CH2]C(=O)C(C)=CC1CCC1 + [H] | 405.6
C-C: CC(=O)[C]=CC1CCC1 + [CH3] | 419.1
C-H: CC(=O)C(C)=CC1C[CH]C1 + [H] | 419.8
C-H: CC(=O)C(C)=CC1[CH]CC1 + [H] | 421.5
C-C: [CH]=C(C)C(C)=O + [CH]1CCC1 | 425.5
C-H: CC(=O)C(C)=[C]C1CCC1 + [H] | 446.9

## CC(=O)C(C)=CS(C)(=O)=O

C-S: CC(=O)C(C)=C[S](=O)=O + [CH3] | 300.4
C-S: [CH]=C(C)C(C)=O + C[S](=O)=O | 323.0
C-C: [CH3] + CC([C]=O)=CS(C)(=O)=O | 333.8
C-H: [CH2]C(=CS(C)(=O)=O)C(C)=O + [H] | 368.9
C-C: C[C]=O + C[C]=CS(C)(=O)=O | 369.4
C-H: [CH2]C(=O)C(C)=CS(C)(=O)=O + [H] | 404.1
C-C: CC(=O)[C]=CS(C)(=O)=O + [CH3] | 404.8
C-H: [CH2]S(=O)(=O)C=C(C)C(C)=O + [H] | 436.5
C-H: CC(=O)C(C)=[C]S(C)(=O)=O + [H] | 454.3

## CC(=O)C=C(C)C1CC1

C-C: [CH3] + CC(=C[C]=O)C1CC1 | 352.1
C-H: [CH2]C(=CC(C)=O)C1CC1 + [H] | 363.1
C-H: CC(=O)C=C(C)[C]1CC1 + [H] | 386.7
C-H: [CH2]C(=O)C=C(C)C1CC1 + [H] | 401.5
C-C: CC(=O)C=[C]C1CC1 + [CH3] | 403.3
C-C: C[C]=O + [CH]=C(C)C1CC1 | 403.7
C-C: C[C]=CC(C)=O + [CH]1CC1 | 444.7
C-H: CC(=O)C=C(C)C1[CH]C1 + [H] | 453.5
C-H: CC(=O)[C]=C(C)C1CC1 + [H] | 456.3